## Calculated reaction enthalpies from bond strengths (isolated molecules, 298.15 K, bond dissociation enthalpies in kcal/mol, ±0.6 kcal/mol)

CC(=O)NC(O)C(=O)OCC(C)(C)C + S -> CC(=O)NC(O)C(=O)OCS + CC(C)C
Broken: C-C in CC(=O)NC(O)C(=O)OCC(C)(C)C 87.6, S-H in S 90.9
Formed: C-S in CC(=O)NC(O)C(=O)OCS 74.0, C-H in CC(C)C 96.8
ΔH = 178.5 - 170.8 = 7.7 kcal/mol